Calculated positions (Å), displacements from the relaxed shape (Å), forces (kcal/mol/Å, ±0.2) and work on the way back, half of force times distance (kcal/mol), a distorted molecule. Atoms in the order of the SMILES, hydrogens last

**C=C(CO/C=C\c1ccc([N+](=O)[O-])cc1)C(F)F**

Positions:
C1 -0.618 -2.685 -1.447
C2 -0.620 -2.035 -2.582
C3 -0.493 -0.540 -2.792
O4 -0.141 0.074 -1.544
C5 1.202 -0.029 -1.221
C6 1.680 0.357 -0.075
C7 0.960 0.948 1.117
C8 -0.409 1.234 1.145
C9 -1.020 1.730 2.256
C10 -0.225 2.017 3.356
N11 -0.896 2.609 4.540
O12 -0.153 2.835 5.545
O13 -2.076 2.795 4.513
C14 1.150 1.786 3.400
C15 1.706 1.262 2.246
C16 -0.816 -2.821 -3.824
F17 0.270 -2.767 -4.620
F18 -1.861 -2.320 -4.571
H19 -0.733 -3.702 -1.361
H20 -0.466 -2.099 -0.476
H21 -1.421 -0.137 -3.122
H22 0.272 -0.364 -3.581
H23 1.802 -0.437 -2.014
H24 2.723 0.268 0.050
H25 -1.062 0.963 0.223
H26 -2.083 1.958 2.293
H27 1.693 2.051 4.245
H28 2.785 1.074 2.237
H29 -1.064 -3.925 -3.696

Displacements:
C1 -0.002 -0.021 -0.026
C2 0.022 0.018 0.020
C3 -0.013 0.032 0.003
O4 0.001 -0.020 0.045
C5 0.038 -0.024 0.022
C6 0.023 -0.032 -0.014
C7 0.005 -0.002 0.029
C8 0.018 0.037 0.028
C9 0.007 0.000 0.008
C10 0.018 -0.002 0.002
N11 -0.018 0.027 -0.008
O12 0.009 0.007 0.036
O13 0.009 0.021 -0.001
C14 0.025 -0.006 0.036
C15 -0.004 0.002 0.018
C16 0.017 0.025 0.029
F17 0.003 -0.032 0.029
F18 0.014 0.023 0.002
H19 0.012 0.034 -0.010
H20 0.000 0.013 0.030
H21 -0.004 -0.003 0.010
H22 -0.003 0.009 -0.021
H23 -0.015 -0.017 -0.011
H24 -0.003 0.000 0.003
H25 -0.033 -0.013 -0.028
H26 0.004 0.033 0.011
H27 -0.008 0.020 0.002
H28 0.009 -0.002 0.018
H29 -0.046 -0.023 -0.024

Forces:
C1 15.2 68.5 68.5
C2 -9.8 7.5 -36.5
C3 34.4 -20.8 17.3
O4 11.8 2.8 -12.9
C5 -47.6 -9.1 -45.5
C6 -13.7 30.1 67.5
C7 8.6 -8.1 -29.1
C8 -31.4 -32.8 -67.6
C9 -6.9 16.3 20.5
C10 -3.8 7.2 15.3
N11 66.6 -8.1 37.8
O12 -29.4 -5.8 -39.7
O13 -29.0 7.1 -2.8
C14 -41.1 -1.9 -36.5
C15 29.2 -6.1 7.3
C16 -25.9 -44.1 -14.6
F17 11.5 6.1 -5.9
F18 6.6 4.8 6.1
H19 -5.9 -49.2 -0.6
H20 -5.9 -22.9 -34.2
H21 -15.3 9.8 -2.2
H22 -8.9 2.7 12.5
H23 7.6 -2.4 -2.1
H24 23.3 -3.3 2.4
H25 31.8 14.8 41.6
H26 7.3 -3.3 -0.8
H27 20.6 6.5 28.5
H28 -9.0 1.0 -1.1
H29 9.3 32.7 6.8

Work:
C1 1.6
C2 0.4
C3 0.5
O4 0.3
C5 1.3
C6 1.1
C7 0.4
C8 1.8
C9 -0.1
C10 0.0
N11 0.9
O12 0.9
O13 0.1
C14 1.2
C15 0.0
C16 1.0
F17 0.2
F18 -0.1
H19 0.9
H20 0.7
H21 0.0
H22 0.1
H23 0.0
H24 0.0
H25 1.2
H26 0.0
H27 0.0
H28 0.1
H29 0.7

Sum of the work: 15.1 kcal/mol. Energy above the relaxed shape: 15.4 kcal/mol